Conformers of COc1ccc([C@@H](C=O)C[C@@H]2CO2)cc1 (calculated, gas phase, atoms numbered as in the SMILES, hydrogens last, ±0.004 eV):

conformer: shape | ΔE (eV)
1: C1-O2-C3-C4 179°; C5-C6-C7-C8 -55°; C6-C7-C8-O9 120°; C6-C7-C10-C11 60°; C7-C10-C11-C12 135° | 0.000
2: C1-O2-C3-C4 180°; C5-C6-C7-C8 128°; C6-C7-C8-O9 119°; C6-C7-C10-C11 60°; C7-C10-C11-C12 137° | 0.002
3: C1-O2-C3-C4 -180°; C5-C6-C7-C8 125°; C6-C7-C8-O9 119°; C6-C7-C10-C11 63°; C7-C10-C11-C12 -93° | 0.045
4: C1-O2-C3-C4 179°; C5-C6-C7-C8 122°; C6-C7-C8-O9 116°; C6-C7-C10-C11 170°; C7-C10-C11-C12 -90° | 0.065
5: C1-O2-C3-C4 0°; C5-C6-C7-C8 122°; C6-C7-C8-O9 117°; C6-C7-C10-C11 170°; C7-C10-C11-C12 -88° | 0.067